**Conformers, computed (isolated molecules, atoms numbered as in the SMILES, hydrogens last, ±0.1 kcal/mol)**

Cc1ccc(COCO)cc1

conformer: shape | relative energy (kcal/mol)
1: C4-C5-C6-O7 -124°; C5-C6-O7-C8 67°; C6-O7-C8-O9 67°; O7-C8-O9-H21 63° | 0.00
2: C4-C5-C6-O7 141°; C5-C6-O7-C8 178°; C6-O7-C8-O9 68°; O7-C8-O9-H21 64° | 0.79
3: C4-C5-C6-O7 44°; C5-C6-O7-C8 179°; C6-O7-C8-O9 68°; O7-C8-O9-H21 65° | 1.09
4: C4-C5-C6-O7 -63°; C5-C6-O7-C8 -67°; C6-O7-C8-O9 88°; O7-C8-O9-H21 -68° | 1.40
5: C4-C5-C6-O7 -109°; C5-C6-O7-C8 98°; C6-O7-C8-O9 -61°; O7-C8-O9-H21 -57° | 1.56

C=C[C@H](O/C=C/C(C)C)c1ccc(C#N)cc1

1: C1-C2-C3-O4 129°; C2-C3-O4-C5 164°; C3-O4-C5-C6 2°; C5-C6-C7-C8 -119°; C2-C3-C10-C11 -92° | 0.00
2: C1-C2-C3-O4 0°; C2-C3-O4-C5 167°; C3-O4-C5-C6 2°; C5-C6-C7-C8 -119°; C2-C3-C10-C11 -94° | 0.12
3: C1-C2-C3-O4 -1°; C2-C3-O4-C5 167°; C3-O4-C5-C6 1°; C5-C6-C7-C8 2°; C2-C3-C10-C11 -94° | 0.70
4: C1-C2-C3-O4 -125°; C2-C3-O4-C5 166°; C3-O4-C5-C6 3°; C5-C6-C7-C8 -2°; C2-C3-C10-C11 -87° | 0.81
5: C1-C2-C3-O4 5°; C2-C3-O4-C5 82°; C3-O4-C5-C6 -8°; C5-C6-C7-C8 -119°; C2-C3-C10-C11 78° | 1.24

c1cc(S[C@H]2CS[C@H]3NCC[C@H]3C2)c2ccncc2c1

1: C2-C3-S4-C5 -107°; C3-S4-C5-C6 67°; S4 on C5 equatorial; N9 on C8 axial; C11 on C12 equatorial | 0.00
2: C2-C3-S4-C5 77°; C3-S4-C5-C6 65°; S4 on C5 equatorial; N9 on C8 axial; C11 on C12 equatorial | 0.53
3: C2-C3-S4-C5 108°; C3-S4-C5-C6 172°; S4 on C5 equatorial; N9 on C8 axial; C11 on C12 equatorial | 0.62
4: C2-C3-S4-C5 -78°; C3-S4-C5-C6 174°; S4 on C5 equatorial; N9 on C8 axial; C11 on C12 equatorial | 0.99
5: C2-C3-S4-C5 -87°; C3-S4-C5-C6 -62°; S4 on C5 equatorial; N9 on C8 axial; C11 on C12 equatorial | 1.02

NCCOC(=O)OCC=O

1: H11-N1-C2-C3 65°; N1-C2-C3-O4 -64°; C2-C3-O4-C5 -180°; C3-O4-C5-O6 0°; O4-C5-O7-C8 -174° | 0.00
2: H11-N1-C2-C3 66°; N1-C2-C3-O4 -65°; C2-C3-O4-C5 175°; C3-O4-C5-O6 2°; O4-C5-O7-C8 -179° | 0.05
3: H11-N1-C2-C3 -57°; N1-C2-C3-O4 62°; C2-C3-O4-C5 -177°; C3-O4-C5-O6 1°; O4-C5-O7-C8 174° | 0.26
4: H11-N1-C2-C3 -62°; N1-C2-C3-O4 -60°; C2-C3-O4-C5 -84°; C3-O4-C5-O6 -1°; O4-C5-O7-C8 175° | 0.57
5: H11-N1-C2-C3 168°; N1-C2-C3-O4 178°; C2-C3-O4-C5 -177°; C3-O4-C5-O6 2°; O4-C5-O7-C8 175° | 1.51

CO[C@]1(Cl)OC[C@H]2CNC[C@](C(N)=O)([N+](=O)[O-])[C@]21N(C)C(=O)O

1: C1-O2-C3-Cl4 65°; C10-C11-C12-N13 -105°; C11-C12-N13-H35 180°; C10-C11-N15-O16 -24°; C11-C18-N19-C20 86°; hydrogen bond N9-H···O14 2.09 Å; hydrogen bond N13-H···O17 1.96 Å | 0.00
2: C1-O2-C3-Cl4 61°; C10-C11-C12-N13 167°; C11-C12-N13-H35 171°; C10-C11-N15-O16 -30°; C11-C18-N19-C20 -117°; hydrogen bond N9-H···O14 2.13 Å | 8.17

CO[C@]1(Cl)OC[C@H]2CNC[C@](C(N)=O)([N+](=O)[O-])[C@@]21N(C)C(=O)O

1: C1-O2-C3-Cl4 61°; C10-C11-C12-N13 -109°; C11-C12-N13-H35 178°; C10-C11-N15-O16 -4°; C11-C18-N19-C20 -56°; hydrogen bond N9-H···O14 2.11 Å; hydrogen bond N13-H···O17 2.09 Å | 0.00
2: C1-O2-C3-Cl4 55°; C10-C11-C12-N13 -106°; C11-C12-N13-H35 -180°; C10-C11-N15-O16 -7°; C11-C18-N19-C20 138°; hydrogen bond N9-H···O14 2.10 Å; hydrogen bond N13-H···O17 2.08 Å | 1.58
3: C1-O2-C3-Cl4 58°; C10-C11-C12-N13 -104°; C11-C12-N13-H35 178°; C10-C11-N15-O16 169°; C11-C18-N19-C20 137°; hydrogen bond N9-H···O14 2.12 Å; hydrogen bond N13-H···O16 2.09 Å | 4.63